# Computed bonds broken and formed (gas phase, 298.15 K, bond dissociation enthalpies in kJ/mol, ±2 kJ/mol)

O=[N+]([O-])c1cncc(F)c1 + F → O=[N+]([O-])c1cc(F)cnc1F + [H][H]
Broken: C-H in O=[N+]([O-])c1cncc(F)c1 462.3, F-H in F 570.3
Formed: C-F in O=[N+]([O-])c1cc(F)cnc1F 509.3, H-H in [H][H] 435.4
ΔH = 1032.6 - 944.7 = 87.9 kJ/mol

CC(=O)NCCC(C)C(C)C + BrBr → CC(=O)NCCC(C)C(C)Br + CBr
Broken: C-C in CC(=O)NCCC(C)C(C)C 363.9, Br-Br in BrBr 192.5
Formed: C-Br in CC(=O)NCCC(C)C(C)Br 298.7, C-Br in CBr 293.5
ΔH = 556.4 - 592.2 = -35.8 kJ/mol